Electron affinities of radicals, calculated (isolated molecules, 298.15 K, machine-learned potential, ±0.5 kcal/mol)

radical,anion,electron affinity (kcal/mol)
C=CCNC(=O)NCC[O],C=CCNC(=O)NCC[O-],56.7
C=CCNC(=O)[N]CCC,C=CCNC(=O)[N-]CCC,57.1
C=CC[N]C(=O)NCCC,C=CC[N-]C(=O)NCCC,57.2
C=CCNC(=O)[N]CCO,C=CCNC(=O)[N-]CCO,64.8
C=CC[N]C(=O)NCCO,C=CC[N-]C(=O)NCCO,66.2